## Vibrations, computed (isolated molecules, harmonic)

### CC(=O)CNC(=O)[C@@H](CC(N)=O)[N+](=O)[O-], C7H11N3O5

Harmonic vibrations (cm^-1): 36, 44, 54, 65, 70, 91, 108, 114, 148, 173, 233, 240, 294, 308, 342, 375, 394, 433, 454, 491, 552, 573, 597, 631, 655, 680, 745, 752, 800, 825, 846, 888, 936, 964, 984, 1020, 1094, 1105, 1123, 1143, 1205, 1214, 1255, 1266, 1292, 1338, 1370, 1383, 1402, 1408, 1440, 1453, 1470, 1474, 1486, 1580, 1621, 1639, 1745, 1769, 1788, 3045, 3068, 3072, 3114, 3120, 3121, 3135, 3168, 3530, 3600, 3732
Zero-point energy: 125.4 kcal/mol
Entropy at 298.15 K (vibrations below 60 cm^-1 counted as 60): 536.1 J/(mol K)
Rotational constants (GHz): 0.788, 0.475, 0.357

### COC(=O)/C(C)=C\OC(C)=O, C7H10O4

Harmonic vibrations (cm^-1): 24, 34, 78, 98, 103, 142, 172, 188, 197, 286, 309, 313, 371, 399, 430, 579, 596, 603, 677, 789, 856, 918, 932, 992, 1022, 1054, 1072, 1076, 1171, 1185, 1185, 1224, 1251, 1323, 1406, 1412, 1429, 1479, 1481, 1481, 1485, 1496, 1501, 1508, 1710, 1762, 1826, 3050, 3064, 3067, 3120, 3138, 3142, 3146, 3177, 3186, 3214
Zero-point energy: 104.3 kcal/mol
Entropy at 298.15 K (vibrations below 60 cm^-1 counted as 60): 466.2 J/(mol K)
Rotational constants (GHz): 1.722, 0.681, 0.492

### CC(=O)Oc1ccc(CO)cn1, C8H9NO3

Harmonic vibrations (cm^-1): 11, 41, 65, 74, 95, 161, 225, 282, 316, 348, 408, 444, 451, 506, 578, 597, 649, 676, 737, 816, 834, 873, 941, 949, 986, 996, 1032, 1042, 1071, 1072, 1145, 1205, 1241, 1251, 1268, 1294, 1326, 1363, 1409, 1416, 1434, 1480, 1487, 1515, 1524, 1630, 1648, 1823, 3029, 3068, 3098, 3144, 3167, 3185, 3195, 3223, 3833
Zero-point energy: 102.5 kcal/mol
Entropy at 298.15 K (vibrations below 60 cm^-1 counted as 60): 452.2 J/(mol K)
Rotational constants (GHz): 2.885, 0.444, 0.418

### COC(CN)(OC)c1ccc(Cl)cc1, C10H14ClNO2

Harmonic vibrations (cm^-1): 44, 57, 99, 114, 128, 138, 163, 171, 184, 234, 258, 277, 301, 335, 353, 385, 416, 429, 465, 506, 518, 639, 641, 671, 742, 758, 838, 849, 860, 899, 973, 992, 994, 1015, 1036, 1092, 1110, 1120, 1123, 1143, 1169, 1182, 1188, 1189, 1194, 1225, 1242, 1308, 1317, 1328, 1374, 1392, 1426, 1471, 1478, 1493, 1498, 1511, 1519, 1529, 1530, 1621, 1646, 1675, 3028, 3033, 3072, 3099, 3101, 3120, 3146, 3149, 3188, 3207, 3212, 3226, 3500, 3580
Zero-point energy: 144.7 kcal/mol
Entropy at 298.15 K (vibrations below 60 cm^-1 counted as 60): 502.6 J/(mol K)
Rotational constants (GHz): 1.256, 0.322, 0.306

### CSc1cc(C(=O)CCl)c(Br)c(C#N)c1C(=O)C(=O)C(F)F, C13H7BrClF2NO3S

Harmonic vibrations (cm^-1): 18, 29, 33, 42, 56, 65, 74, 80, 107, 126, 128, 136, 159, 164, 172, 177, 199, 206, 221, 260, 286, 290, 310, 342, 360, 388, 409, 447, 465, 490, 514, 520, 584, 592, 608, 617, 644, 685, 722, 741, 778, 816, 844, 883, 895, 924, 938, 950, 985, 1003, 1118, 1123, 1158, 1176, 1194, 1211, 1284, 1287, 1288, 1312, 1359, 1377, 1396, 1405, 1453, 1458, 1471, 1486, 1580, 1608, 1752, 1754, 1770, 2284, 3046, 3095, 3105, 3147, 3156, 3173, 3196
Zero-point energy: 111.1 kcal/mol
Entropy at 298.15 K (vibrations below 60 cm^-1 counted as 60): 673.2 J/(mol K)
Rotational constants (GHz): 0.355, 0.124, 0.105

### N#C[C@@H](CCF)c1cccs1, C8H8FNS

Harmonic vibrations (cm^-1): 26, 48, 96, 110, 144, 170, 265, 306, 362, 432, 481, 541, 548, 600, 647, 657, 715, 763, 840, 848, 877, 912, 919, 996, 1052, 1068, 1080, 1101, 1116, 1204, 1222, 1255, 1276, 1321, 1335, 1388, 1405, 1430, 1476, 1484, 1519, 1581, 2292, 3055, 3070, 3078, 3110, 3128, 3211, 3229, 3257
Zero-point energy: 90.1 kcal/mol
Entropy at 298.15 K (vibrations below 60 cm^-1 counted as 60): 430.7 J/(mol K)
Rotational constants (GHz): 1.164, 0.822, 0.583